Calculated geometry (gas phase, Å, at the energy minimum):

36
C12H18N4S2
C 1.1787 -2.9719 -0.9776
H -1.7443 -1.8553 0.2891
H 2.6163 0.1944 2.6287
C -2.5746 -0.2729 -1.8605
C 1.6337 1.8033 1.6158
H 1.5764 -3.0407 1.0106
H -2.8144 -1.3219 -2.0482
H 0.3603 1.0171 3.1910
C 0.4932 1.7705 2.4256
H 3.6695 1.2012 1.6144
H 1.2460 -4.0555 -1.0376
C 0.9224 -1.1698 0.6288
N -0.4964 2.6437 2.2943
H 0.8931 -0.3471 -2.0209
H -3.6259 -0.2551 0.0271
C 2.6851 0.7432 1.6899
C -2.6396 0.0005 -0.3618
S 2.5972 -0.4178 0.2960
H -3.3192 0.3250 -2.3873
H -2.4954 1.0708 -0.1812
H -0.9928 1.1131 -2.3023
H 0.8258 4.4422 -0.0489
S -0.1660 -2.4745 -2.0672
H -0.0147 0.6214 -0.0309
H 0.7535 -1.0087 1.6954
C -0.1780 -0.4541 -0.1609
H 2.1141 -2.5436 -1.3593
C -1.5655 -0.7839 0.3856
C -0.0789 -0.7012 -1.6692
N -0.3747 3.5995 1.3745
H -1.1297 -0.1877 -3.4769
N 0.9080 -2.5908 0.3984
C 0.7494 3.6316 0.6623
H -1.5969 -0.5418 1.4513
C -1.1871 0.0416 -2.4115
N 1.7717 2.7749 0.7236

Structure: c1nncc(CS[C@@H]2NCS[C@H]3CCCC[C@H]32)n1

36
C12H18N4OS
H 4.7742 0.2527 1.0081
H 0.9415 -2.6854 1.4613
C 0.4957 0.9508 -0.1812
H -5.2492 1.1467 -0.4311
H 1.5803 -0.6280 2.7074
H -0.4141 -1.6201 1.8241
H 0.0036 0.9394 1.8813
C -4.8838 0.3511 -1.0651
H -0.1177 0.1355 -2.7114
N -3.5709 0.3798 -1.3700
H -1.4370 0.0267 0.0324
C -3.1801 -0.6035 -2.1428
H 1.8616 1.9486 2.6530
C 1.4767 -0.5941 1.6151
C 3.1798 1.7016 1.1322
H 3.7909 2.5136 1.5249
C -0.9718 0.2296 -2.0444
H 3.1561 1.8255 0.0474
S 0.0623 -1.7572 -0.5083
H 3.9406 0.2852 2.5567
H 2.8102 -0.7998 -0.0678
N 1.8212 1.8826 1.6432
N -5.3591 -1.5410 -2.2415
N -5.7802 -0.5344 -1.4470
H -1.3891 1.2334 -2.1123
C -0.5605 -0.0577 -0.6139
H 1.3606 0.8551 -0.8408
C 0.9082 0.7955 1.2817
H 0.1025 1.9639 -0.2995
C -4.0945 -1.5847 -2.5865
H -3.7739 -2.3977 -3.2216
H 3.2686 -1.7503 1.3296
C 3.7918 0.3473 1.4742
C 2.8704 -0.7807 1.0225
C 0.5061 -1.7097 1.2427
O -1.9210 -0.7205 -2.5526

Structure: c1nncc(OC[C@@H]2C[C@@H]3NCCC[C@@H]3CS2)n1

36
C12H18N4OS
C -4.2700 0.0137 -2.9617
H -1.1329 0.4361 -0.4050
N -5.3772 1.6653 -1.8257
H 3.1912 -0.7426 3.9970
N -2.9859 1.6190 -1.7840
H 0.8579 -1.6520 3.1148
C -4.1958 2.1221 -1.4670
C 0.0913 -1.9196 0.7506
H 1.0264 1.6309 -0.8096
H 0.1354 -2.9879 0.9647
H -4.2025 3.0053 -0.8440
H 2.6561 1.7949 1.1110
S -0.4360 -1.7845 -0.9682
H -4.3116 -0.8679 -3.5849
C 2.6034 -0.3792 3.1535
C 1.0044 0.5436 -0.6771
H -0.6854 -1.4906 1.3890
H 0.0596 0.0252 -3.1769
H 1.9453 0.4041 3.5359
H 4.1558 0.9835 2.4916
C -3.0324 0.5532 -2.5451
H 4.1553 -0.5743 1.6905
N -5.4061 0.5634 -2.6049
C 1.4053 0.2307 0.7603
H 2.1938 -1.7110 0.4196
C -0.6737 0.4470 -2.4936
C 1.7794 -1.5167 2.5439
H 2.3317 -2.4550 2.6167
H 0.6534 0.6802 1.4307
O -1.9314 -0.0596 -2.9674
H -0.6700 1.5337 -2.5652
C 1.4300 -1.2639 1.0623
N 2.7405 0.7976 0.9759
C 3.5045 0.2120 2.0830
H 1.7608 0.1189 -1.3408
C -0.3706 0.0246 -1.0699

Structure: c1nncc(OC[C@@H]2C[C@@H]3NCCC[C@H]3CS2)n1

36
C12H18N4OS
N 1.2919 -6.1549 -2.3241
N 1.1505 1.6869 1.0571
H 0.7052 -0.8831 0.9813
N 2.3121 -5.5081 -1.7229
H 0.4972 0.1871 -1.2583
O 0.7981 -2.3511 -1.1278
N -0.1002 -4.2198 -2.1305
C 1.2952 2.9757 1.7297
H -0.6612 -1.6841 -2.4347
H -2.4585 2.7149 -0.5951
C -1.5708 2.1072 -0.4180
H -2.0237 3.9286 1.5304
H 2.2480 3.4135 1.4330
H -2.2319 1.4142 1.4767
H -1.0579 -0.8713 1.1423
H 1.2321 1.8229 0.0564
H -1.2403 3.1008 2.8651
H 1.3538 2.7751 2.8033
C -0.4643 -1.7037 -1.3632
H -0.6320 -6.0328 -2.9767
C 0.1672 -5.4906 -2.4916
H -0.7305 2.6168 -0.8916
H 0.2654 4.8457 2.0545
H 2.9608 -3.7646 -0.8590
C -0.3558 -0.3083 -0.7873
C -0.2019 -0.3325 0.7276
H -0.1042 0.8855 2.4625
S -1.8712 0.5545 -1.2913
C 0.1440 3.9390 1.4592
C -1.1895 3.2717 1.7858
C -0.1220 1.0433 1.3787
C -1.3486 1.9216 1.0782
H -1.2588 -2.2694 -0.8760
C 2.1326 -4.2667 -1.3381
C 0.9000 -3.6094 -1.5459
H 0.1693 4.2455 0.4104

Structure: c1nncc(OC[C@@H]2C[C@H]3NCCC[C@H]3CS2)n1

13
C5H4N4
H -0.1773 1.3118 2.3716
N 0.4262 -2.2189 0.0705
C 0.0381 -0.0918 0.7155
H 0.2916 -1.8471 -1.9286
N -0.4373 2.1761 -0.7735
N 0.2408 -1.4341 -1.0164
C -0.2413 1.0325 -1.3973
C -0.1821 1.1652 1.3000
C 0.3077 -1.4288 1.1201
H 0.4186 -1.8351 2.1101
H -0.2810 1.0676 -2.4776
N -0.4085 2.2481 0.5817
C 0.0045 -0.1454 -0.6762

Structure: c1nncc2[nH]ncc12

27
C11H14N2
H 0.5723 0.8451 -2.2356
H 1.3822 -0.7103 -2.2546
H -1.9024 -2.5962 -1.6179
H 1.0570 -1.0551 0.0824
N 3.0526 2.4654 1.5539
H -0.3933 -2.5150 -0.7542
H 3.7242 1.3776 -0.0493
C 0.5994 1.3245 1.2746
H -2.8291 -0.7416 -0.2496
C -0.4253 0.4655 0.5485
C 0.7826 -0.0693 -0.2996
H 0.1277 2.5733 3.0104
H -0.7298 -1.2841 -3.0845
C 2.8608 1.5692 0.5726
C 0.8507 2.2390 2.2794
H -0.5795 -1.3032 1.7340
C 0.5654 -0.1527 -1.7931
C -1.2418 -1.9102 -1.0853
H -1.9438 -0.2134 1.9293
C -2.0334 -1.3913 0.1274
N 2.0724 2.7841 2.3968
H -1.0663 1.1035 -0.0668
C 1.6242 0.9724 0.4192
C -0.7834 -0.8374 -2.0911
H -2.5303 -2.2380 0.6042
H -1.5658 -0.0770 -2.1474
C -1.2473 -0.6247 1.1961

Structure: c1nncc2c1[C@@H]1CCCCC[C@@H]21